Relaxed molecules: computed positions (Å); atoms in no particular order

18
C8H8O2
O -0.634 2.805 0.077
H 1.398 -2.175 1.339
C -1.370 -0.182 -1.275
C 1.348 -0.167 0.516
C -0.603 -1.512 0.706
H -0.848 -1.526 1.768
C 0.344 2.110 0.201
H -1.929 -0.300 -3.468
H -1.800 0.334 0.698
H 2.370 0.166 0.615
C -0.986 -0.125 0.138
H -1.141 -2.318 0.217
H 1.492 3.574 0.200
C 0.307 0.646 0.309
C -1.661 -0.253 -2.442
H 1.201 -2.086 -0.403
C 0.923 -1.607 0.539
O 1.594 2.617 0.269

Bonds of each atom but hydrogen, with their lengths:
O1: C7 1.206
C3: C11 1.465, C15 1.205
C4: H10 1.079, C14 1.337, C17 1.502
C5: H6 1.090, C11 1.547, H12 1.085, C17 1.538
C7: O1 1.206, C14 1.468, O18 1.351
C11: C3 1.465, C5 1.547, H9 1.089, C14 1.515
C14: C4 1.337, C7 1.468, C11 1.515
C15: C3 1.205, H8 1.061
C17: H2 1.090, C4 1.502, C5 1.538, H16 1.093
O18: C7 1.351, H13 0.965

Double bonds: O1=C7, C4=C14
Triple bond: C3#C15

SMILES: C#C[C@H]1CCC=C1C(=O)O

Atoms in the order of the SMILES: C15, C3, C11, C5, C17, C4, C14, C7, O1, O18

26
C10H11NO4
H -0.240 -1.699 -3.651
C 0.237 -2.669 -1.796
C 1.082 -0.151 -0.935
C 1.168 -1.253 -0.084
C 1.494 1.214 -0.436
H -1.143 1.284 -0.363
H 0.496 0.529 -2.884
N -1.562 -0.285 1.700
H -0.098 -3.642 -2.125
O -0.814 -0.820 2.496
C -1.671 1.252 1.724
H -1.001 2.833 0.473
H 1.320 1.958 -1.216
H 2.543 1.242 -0.146
H 0.798 -3.348 0.163
H -0.366 1.747 3.003
H -2.726 1.425 1.537
O -1.335 1.748 2.947
C 0.669 1.570 0.776
C 0.154 -1.578 -2.651
O 1.166 1.689 1.879
C -0.822 1.760 0.562
C 0.744 -2.505 -0.511
C 0.569 -0.322 -2.219
O -2.218 -0.848 0.837
H 1.552 -1.129 0.921

Bonds of each atom but hydrogen, with their lengths:
C2: H9 1.080, C20 1.389, C23 1.391
C3: C4 1.395, C5 1.511, C24 1.393
C4: C3 1.395, C23 1.389, H26 1.083
C5: C3 1.511, H13 1.092, H14 1.089, C19 1.509
N8: O10 1.216, C11 1.541, O25 1.222
O10: N8 1.216
C11: N8 1.541, H17 1.085, O18 1.362, C22 1.526
O18: C11 1.362, H16 0.971
C19: C5 1.509, O21 1.216, C22 1.518
C20: H1 1.082, C2 1.389, C24 1.392
O21: C19 1.216
C22: H6 1.089, C11 1.526, H12 1.091, C19 1.518
C23: C2 1.391, C4 1.389, H15 1.081
C24: C3 1.393, H7 1.082, C20 1.392
O25: N8 1.222

Double bonds: N8=O25, C19=O21
Aromatic bonds: C2:C20, C2:C23, C3:C4, C3:C24, C4:C23, C20:C24

SMILES: O=C(Cc1ccccc1)C[C@H](O)[N+](=O)[O-]

Atoms in the order of the SMILES: O21, C19, C5, C3, C24, C20, C2, C23, C4, C22, C11, O18, N8, O25, O10

15
C5H7NO2
N -1.949 -0.699 -0.458
C -0.358 1.004 -0.314
H 3.741 0.446 1.301
O -1.683 0.684 -0.487
H 2.406 1.029 -0.648
O -0.073 2.164 -0.357
C -3.196 -0.888 -0.621
H 0.276 -0.730 0.748
C 0.613 -0.129 -0.095
H -3.523 -1.915 -0.620
H -3.895 -0.071 -0.754
H 0.557 -0.785 -0.966
C 2.736 0.071 1.184
H 2.346 -0.563 1.970
C 2.003 0.381 0.119

Bonds of each atom but hydrogen, with their lengths:
N1: O4 1.409, C7 1.272
C2: O4 1.374, O6 1.195, C9 1.508
O4: N1 1.409, C2 1.374
O6: C2 1.195
C7: N1 1.272, H10 1.078, H11 1.083
C9: C2 1.508, H8 1.089, H12 1.092, C15 1.496
C13: H3 1.079, H14 1.083, C15 1.330
C15: H5 1.082, C9 1.496, C13 1.330

Double bonds: N1=C7, C2=O6, C13=C15

SMILES: C=CCC(=O)ON=C

Atoms in the order of the SMILES: C13, C15, C9, C2, O6, O4, N1, C7

31
C11H16O3S
O 1.912 -0.818 -2.229
H 1.326 -0.941 -2.987
H 0.250 -3.433 3.212
C -0.282 -1.163 -1.325
H 0.454 1.376 -0.129
C -0.044 -2.446 2.882
C 0.022 -1.370 3.762
H -2.215 -1.406 -0.493
H -0.060 -2.229 -1.243
H 0.113 3.667 -0.813
H 0.214 4.283 -2.483
H 1.530 -0.845 -0.241
H -1.124 -0.090 -2.711
C -0.816 0.075 2.026
C 0.640 3.591 -1.761
H 2.073 1.405 -0.875
H -1.133 1.058 1.700
H 1.704 3.781 -1.641
S 0.400 1.946 -2.428
C -0.369 -0.108 3.332
C 1.070 -0.459 -1.153
H 0.370 -1.516 4.775
H -0.548 -3.104 0.908
C -0.879 -0.992 1.132
O -0.762 -0.991 -2.646
O -1.084 1.735 -2.434
H -1.639 0.248 -0.444
C -0.492 -2.258 1.580
C 1.043 1.063 -0.994
C -1.339 -0.789 -0.289
H -0.334 0.732 4.011

Bonds of each atom but hydrogen, with their lengths:
O1: H2 0.966, C21 1.413
C4: H9 1.092, C21 1.534, O25 1.416, C30 1.527
C6: H3 1.081, C7 1.392, C28 1.390
C7: C6 1.392, C20 1.389, H22 1.081
C14: H17 1.083, C20 1.392, C24 1.393
C15: H10 1.087, H11 1.087, H18 1.087, S19 1.791
S19: C15 1.791, O26 1.499, C29 1.803
C20: C7 1.389, C14 1.392, H31 1.081
C21: O1 1.413, C4 1.534, H12 1.092, C29 1.531
C24: C14 1.393, C28 1.398, C30 1.507
O25: C4 1.416, H13 0.973
O26: S19 1.499
C28: C6 1.390, H23 1.082, C24 1.398
C29: H5 1.092, H16 1.092, S19 1.803, C21 1.531
C30: C4 1.527, H8 1.091, C24 1.507, H27 1.091

Double bond: S19=O26
Aromatic bonds: C6:C7, C6:C28, C7:C20, C14:C20, C14:C24, C24:C28

SMILES: C[S@](=O)C[C@H](O)[C@H](O)Cc1ccccc1

Atoms in the order of the SMILES: C15, S19, O26, C29, C21, O1, C4, O25, C30, C24, C14, C20, C7, C6, C28

23
C8H10O4S
C -0.136 -1.817 -0.386
O -0.454 3.216 1.431
O -1.332 0.932 1.309
H -0.876 -2.201 -1.078
H -0.440 0.624 1.538
C 1.506 -0.167 0.203
H -0.449 -3.387 1.039
C 0.198 0.148 -1.924
C 1.742 -0.831 1.405
C 0.100 -2.485 0.810
C 1.034 -1.989 1.713
S -1.249 2.356 0.644
H -0.155 -0.509 -2.720
H -1.179 1.732 -2.497
O -2.581 2.661 0.285
H 1.214 -2.503 2.646
H 2.477 -0.443 2.096
H 1.067 0.687 -2.299
H -1.792 0.655 -1.226
O -0.389 2.078 -0.638
C -0.906 1.148 -1.622
C 0.554 -0.648 -0.699
H 2.047 0.740 -0.028

Bonds of each atom but hydrogen, with their lengths:
C1: H4 1.083, C10 1.390, C22 1.393
O2: S12 1.411
O3: H5 0.971, S12 1.574
C6: C9 1.393, C22 1.397, H23 1.081
C8: H13 1.091, H18 1.089, C21 1.520, C22 1.504
C9: C6 1.393, C11 1.392, H17 1.081
C10: C1 1.390, H7 1.080, C11 1.391
C11: C9 1.392, C10 1.391, H16 1.080
S12: O2 1.411, O3 1.574, O15 1.413, O20 1.569
O15: S12 1.413
O20: S12 1.569, C21 1.449
C21: C8 1.520, H14 1.087, H19 1.089, O20 1.449
C22: C1 1.393, C6 1.397, C8 1.504

Double bonds: O2=S12, S12=O15
Aromatic bonds: C1:C10, C1:C22, C6:C9, C6:C22, C9:C11, C10:C11

SMILES: O=S(=O)(O)OCCc1ccccc1

Atoms in the order of the SMILES: O2, S12, O15, O3, O20, C21, C8, C22, C6, C9, C11, C10, C1

21
C9H9ClOS
H -3.981 -0.348 -0.370
H 2.248 0.666 2.423
C -3.007 -0.039 -0.721
H -1.989 -0.601 1.072
C 2.848 -0.203 2.151
O 2.925 -0.337 0.753
H 3.867 -0.064 2.491
H -1.538 1.337 -3.447
H 3.187 -2.412 2.900
C 1.777 -0.178 0.044
C -1.884 -0.174 0.083
H 1.981 -0.256 -1.014
C 0.543 0.032 0.516
C -2.867 0.494 -1.995
S 2.119 -1.618 3.014
Cl -4.260 0.666 -3.009
H 0.444 1.127 -1.998
H 0.342 0.018 1.578
C -1.626 0.904 -2.462
C -0.513 0.771 -1.642
C -0.618 0.214 -0.363

Bonds of each atom but hydrogen, with their lengths:
C3: H1 1.080, C11 1.388, C14 1.388
C5: H2 1.090, O6 1.407, H7 1.083, S15 1.811
O6: C5 1.407, C10 1.359
C10: O6 1.359, H12 1.080, C13 1.338
C11: C3 1.388, H4 1.082, C21 1.397
C13: C10 1.338, H18 1.081, C21 1.468
C14: C3 1.388, Cl16 1.732, C19 1.388
S15: C5 1.811, H9 1.336
Cl16: C14 1.732
C19: H8 1.080, C14 1.388, C20 1.389
C20: H17 1.081, C19 1.389, C21 1.399
C21: C11 1.397, C13 1.468, C20 1.399

Double bond: C10=C13
Aromatic bonds: C3:C11, C3:C14, C11:C21, C14:C19, C19:C20, C20:C21

SMILES: SCO/C=C/c1ccc(Cl)cc1

Atoms in the order of the SMILES: S15, C5, O6, C10, C13, C21, C11, C3, C14, Cl16, C19, C20